Isomers of C11H11F2NO, calculated (gas phase, 298.15 K, from a machine-learned potential, ±1 kJ/mol)

| isomer | ΔH relative to the lowest isomer listed (kJ/mol) |
| --- | --- |
| Nc1ccc(/C=C\C(=O)CC(F)F)cc1 | 18 |
| Nc1ccc(/C=C/C(=O)CC(F)F)cc1 | 0 |